# Conformers (calculated, gas phase, atoms numbered as in the SMILES, hydrogens last, from a machine-learned potential, ±0.1 kcal/mol)

## N#Cc1ccc([C@H](CN)C[C@H]2CO2)cc1

{"conformer": "1", "shape": "C5-C6-C7-C8 -123°; C6-C7-C8-N9 58°; C7-C8-N9-H21 -59°; C6-C7-C10-C11 -60°; C7-C10-C11-C12 -137°", "relative_energy_kcal_per_mol": 0.00}
{"conformer": "2", "shape": "C5-C6-C7-C8 57°; C6-C7-C8-N9 58°; C7-C8-N9-H21 -57°; C6-C7-C10-C11 -62°; C7-C10-C11-C12 -139°", "relative_energy_kcal_per_mol": 0.01}
{"conformer": "3", "shape": "C5-C6-C7-C8 -116°; C6-C7-C8-N9 60°; C7-C8-N9-H21 173°; C6-C7-C10-C11 -174°; C7-C10-C11-C12 -153°", "relative_energy_kcal_per_mol": 0.30}
{"conformer": "4", "shape": "C5-C6-C7-C8 -117°; C6-C7-C8-N9 61°; C7-C8-N9-H21 175°; C6-C7-C10-C11 -62°; C7-C10-C11-C12 97°", "relative_energy_kcal_per_mol": 0.31}
{"conformer": "5", "shape": "C5-C6-C7-C8 61°; C6-C7-C8-N9 173°; C7-C8-N9-H21 174°; C6-C7-C10-C11 -63°; C7-C10-C11-C12 -137°", "relative_energy_kcal_per_mol": 0.35}

## N#Cc1ccc([C@H](CN)C[C@@H]2CO2)cc1

{"conformer": "1", "shape": "C5-C6-C7-C8 37°; C6-C7-C8-N9 178°; C7-C8-N9-H21 -158°; C6-C7-C10-C11 70°; C7-C10-C11-C12 148°", "relative_energy_kcal_per_mol": 0.00}
{"conformer": "2", "shape": "C5-C6-C7-C8 -91°; C6-C7-C8-N9 -67°; C7-C8-N9-H21 74°; C6-C7-C10-C11 -172°; C7-C10-C11-C12 134°", "relative_energy_kcal_per_mol": 0.39}
{"conformer": "3", "shape": "C5-C6-C7-C8 -113°; C6-C7-C8-N9 60°; C7-C8-N9-H21 174°; C6-C7-C10-C11 -59°; C7-C10-C11-C12 -90°", "relative_energy_kcal_per_mol": 0.43}
{"conformer": "4", "shape": "C5-C6-C7-C8 41°; C6-C7-C8-N9 62°; C7-C8-N9-H21 175°; C6-C7-C10-C11 58°; C7-C10-C11-C12 143°", "relative_energy_kcal_per_mol": 0.77}
{"conformer": "5", "shape": "C5-C6-C7-C8 36°; C6-C7-C8-N9 176°; C7-C8-N9-H21 70°; C6-C7-C10-C11 71°; C7-C10-C11-C12 149°", "relative_energy_kcal_per_mol": 0.93}

## N#Cc1ccc(C[C@H](Br)CN)cc1

{"conformer": "1", "shape": "C5-C6-C7-C8 -95°; C6-C7-C8-Br9 -176°; C7-C8-C10-N11 54°; C8-C10-N11-H21 -175°", "relative_energy_kcal_per_mol": 0.00}
{"conformer": "2", "shape": "C5-C6-C7-C8 -78°; C6-C7-C8-Br9 -65°; C7-C8-C10-N11 56°; C8-C10-N11-H21 -172°", "relative_energy_kcal_per_mol": 1.11}
{"conformer": "3", "shape": "C5-C6-C7-C8 -92°; C6-C7-C8-Br9 67°; C7-C8-C10-N11 -59°; C8-C10-N11-H21 -75°", "relative_energy_kcal_per_mol": 1.17}
{"conformer": "4", "shape": "C5-C6-C7-C8 -77°; C6-C7-C8-Br9 -65°; C7-C8-C10-N11 -178°; C8-C10-N11-H21 58°", "relative_energy_kcal_per_mol": 1.17}
{"conformer": "5", "shape": "C5-C6-C7-C8 -109°; C6-C7-C8-Br9 -173°; C7-C8-C10-N11 -174°; C8-C10-N11-H21 -69°", "relative_energy_kcal_per_mol": 1.18}

## N#Cc1ccc(C[C@H](CN)C(F)F)cc1

{"conformer": "1", "shape": "C5-C6-C7-C8 102°; C6-C7-C8-C9 -62°; C7-C8-C9-N10 -62°; C8-C9-N10-H23 -84°; C7-C8-C11-F12 -66°", "relative_energy_kcal_per_mol": 0.00}
{"conformer": "2", "shape": "C5-C6-C7-C8 -103°; C6-C7-C8-C9 -174°; C7-C8-C9-N10 -51°; C8-C9-N10-H23 172°; C7-C8-C11-F12 63°", "relative_energy_kcal_per_mol": 0.89}
{"conformer": "3", "shape": "C5-C6-C7-C8 -104°; C6-C7-C8-C9 -173°; C7-C8-C9-N10 172°; C8-C9-N10-H23 -75°; C7-C8-C11-F12 47°", "relative_energy_kcal_per_mol": 1.36}
{"conformer": "4", "shape": "C5-C6-C7-C8 -70°; C6-C7-C8-C9 -62°; C7-C8-C9-N10 -54°; C8-C9-N10-H23 70°; C7-C8-C11-F12 59°", "relative_energy_kcal_per_mol": 1.55}
{"conformer": "5", "shape": "C5-C6-C7-C8 -106°; C6-C7-C8-C9 -177°; C7-C8-C9-N10 66°; C8-C9-N10-H23 58°; C7-C8-C11-F12 -178°", "relative_energy_kcal_per_mol": 1.82}

## N#Cc1ccc(C[C@H](CN)CF)cc1

{"conformer": "1", "shape": "C5-C6-C7-C8 101°; C6-C7-C8-C9 -62°; C7-C8-C9-N10 -61°; C8-C9-N10-H22 162°; C7-C8-C11-F12 177°", "relative_energy_kcal_per_mol": 0.00}
{"conformer": "2", "shape": "C5-C6-C7-C8 -101°; C6-C7-C8-C9 -175°; C7-C8-C9-N10 -180°; C8-C9-N10-H22 81°; C7-C8-C11-F12 62°", "relative_energy_kcal_per_mol": 0.19}
{"conformer": "3", "shape": "C5-C6-C7-C8 115°; C6-C7-C8-C9 -56°; C7-C8-C9-N10 -56°; C8-C9-N10-H22 91°; C7-C8-C11-F12 -172°", "relative_energy_kcal_per_mol": 0.61}
{"conformer": "4", "shape": "C5-C6-C7-C8 78°; C6-C7-C8-C9 -175°; C7-C8-C9-N10 176°; C8-C9-N10-H22 -53°; C7-C8-C11-F12 61°", "relative_energy_kcal_per_mol": 0.71}
{"conformer": "5", "shape": "C5-C6-C7-C8 79°; C6-C7-C8-C9 -176°; C7-C8-C9-N10 63°; C8-C9-N10-H22 53°; C7-C8-C11-F12 58°", "relative_energy_kcal_per_mol": 1.11}

## NC[C@H](Br)CC(=O)O

{"conformer": "1", "shape": "H9-N1-C2-C3 -178°; N1-C2-C3-Br4 76°; C2-C3-C5-C6 -52°; C3-C5-C6-O7 -102°; C5-C6-O8-H16 -8°; hydrogen bond O8-H···N1 1.88 Å", "relative_energy_kcal_per_mol": 0.00}
{"conformer": "2", "shape": "H9-N1-C2-C3 173°; N1-C2-C3-Br4 68°; C2-C3-C5-C6 -166°; C3-C5-C6-O7 28°; C5-C6-O8-H16 -178°", "relative_energy_kcal_per_mol": 0.35}
{"conformer": "3", "shape": "H9-N1-C2-C3 -58°; N1-C2-C3-Br4 -60°; C2-C3-C5-C6 -168°; C3-C5-C6-O7 30°; C5-C6-O8-H16 -178°", "relative_energy_kcal_per_mol": 0.49}
{"conformer": "4", "shape": "H9-N1-C2-C3 70°; N1-C2-C3-Br4 -64°; C2-C3-C5-C6 -71°; C3-C5-C6-O7 -11°; C5-C6-O8-H16 178°", "relative_energy_kcal_per_mol": 0.63}
{"conformer": "5", "shape": "H9-N1-C2-C3 -54°; N1-C2-C3-Br4 63°; C2-C3-C5-C6 -69°; C3-C5-C6-O7 -15°; C5-C6-O8-H16 178°", "relative_energy_kcal_per_mol": 0.71}